Conformers of C=C[C@](NC(=O)[C@@H]1CCCCCN1)(OC(F)F)n1ncc(F)c1F (calculated, isolated molecules, atoms numbered as in the SMILES, hydrogens last, machine-learned potential, ±0.1 kcal/mol)

conformer	shape	relative energy (kcal/mol)
1	C1-C2-C3-N4 96°; C2-C3-N4-C5 59°; C3-N4-C5-O6 -6°; N4-C5-C7-C8 133°; C2-C3-O14-C15 -71°	0.00
2	C1-C2-C3-N4 135°; C2-C3-N4-C5 59°; C3-N4-C5-O6 -27°; N4-C5-C7-C8 91°; C2-C3-O14-C15 71°; hydrogen bond N4-H···N13 2.06 Å	1.80
3	C1-C2-C3-N4 -39°; C2-C3-N4-C5 -50°; C3-N4-C5-O6 5°; N4-C5-C7-C8 144°; C2-C3-O14-C15 66°; hydrogen bond N4-H···N13 2.08 Å	1.81
4	C1-C2-C3-N4 7°; C2-C3-N4-C5 173°; C3-N4-C5-O6 36°; N4-C5-C7-C8 152°; C2-C3-O14-C15 89°; hydrogen bond N4-H···N13 2.01 Å	3.54
5	C1-C2-C3-N4 96°; C2-C3-N4-C5 -63°; C3-N4-C5-O6 2°; N4-C5-C7-C8 142°; C2-C3-O14-C15 -65°; hydrogen bond N4-H···N13 2.03 Å	3.56